Reaction thermochemistry, computed (isolated molecules, 298.15 K, machine-learned potential, ±0.03 eV)

reaction: type; reaction enthalpy (eV); ΔG (eV)
CC(=O)CC(=O)C=Cc1ccc([N+](=O)[O-])cc1 + methanol, CO ⇌ COC(O)(C=Cc1ccc([N+](=O)[O-])cc1)CC(C)=O: addition of methanol to the carbonyl group; -0.455; 0.123
OCC=CC(F)F + hydrogen chloride, Cl ⇌ OCC(Cl)CC(F)F: addition of hydrogen chloride to the C=C bond; -0.800; -0.317
COC(=O)c1cccc(Br)n1 + nitric acid, O[N+](=O)[O-] ⇌ COC(=O)c1cc([N+](=O)[O-])cc(Br)n1 + water, O: nitration of the aromatic ring with nitric acid; -1.112; -1.051
C=Cc1ccnc(C(C)(C)C)n1 + nitric acid, O[N+](=O)[O-] ⇌ C=Cc1nc(C(C)(C)C)ncc1[N+](=O)[O-] + water, O: nitration of the aromatic ring with nitric acid; -1.067; -1.005
CC(=O)C1CCCC(C(C)(C)C)C1 + hydroxylamine, NO ⇌ CC(=NO)C1CCCC(C(C)(C)C)C1 + water, O: oxime formation; -0.476; -0.405
CC(=O)CCC(CC=O)c1ccco1 + chlorine, ClCl ⇌ CC(=O)CCC(Cl)(CC=O)c1ccco1 + hydrogen chloride, Cl: chlorination of a saturated carbon; -1.266; -1.239
CN(C)c1cccc(Cl)c1C#Cc1cccnn1 + chlorine, ClCl ⇌ CN(C)c1cc(Cl)cc(Cl)c1C#Cc1cccnn1 + hydrogen chloride, Cl: chlorination of the aromatic ring; -1.259; -1.234
SC1COC(Br)C1 + hydrogen chloride, Cl ⇌ SC1COC(Cl)C1 + hydrogen bromide, Br: exchange of bromine for chlorine; 0.072; 0.067
CC(=S)OCC(F)(F)F + chlorine, ClCl ⇌ CC(=S)OC(Cl)C(F)(F)F + hydrogen chloride, Cl: chlorination of a saturated carbon; -1.088; -1.050